Relaxed molecules, calculated positions (Å). Atoms in the order of the SMILES, hydrogens last

CO[C@@H]1C(=O)OC[C@@H]1OC(F)(F)F:

Angles: C1–O2–C3 113°, O2–C3–C4 109°, O2–C3–C8 108°, C4–C3–C8 100°, C3–C4–O5 128°, C3–C4–O6 109°, O5–C4–O6 123°, C4–O6–C7 110°, O6–C7–C8 104°, C3–C8–C7 102°, C3–C8–O9 116°, C7–C8–O9 108°, C8–O9–C10 116°, O9–C10–F11 113°, O9–C10–F12 112°, O9–C10–F13 108°, F11–C10–F12 106°, F11–C10–F13 109°, F12–C10–F13 108°

atom  x (Å)   y (Å)   z (Å)
C1    1.017   1.364   1.972
O2    0.339   1.049   0.763
C3    0.537   -0.279  0.361
C4    1.931   -0.413  -0.263
O5    2.965   -0.627  0.294
O6    1.845   -0.194  -1.599
C7    0.486   0.069   -1.975
C8    -0.337  -0.548  -0.855
O9    -1.616  0.068   -0.849
C10   -2.568  -0.581  -0.159
F11   -2.234  -0.772  1.121
F12   -2.823  -1.792  -0.669
F13   -3.672  0.132   -0.208
H14   0.667   0.718   2.781
H15   0.772   2.397   2.198
H16   2.096   1.253   1.867
H17   0.404   -0.980  1.185
H18   0.310   -0.384  -2.945
H19   0.316   1.143   -2.016
H20   -0.435  -1.624  -1.005

COCCC(=O)c1ccc(F)cc1:

Angles: C1–O2–C3 111°, O2–C3–C4 107°, C3–C4–C5 112°, C4–C5–O6 121°, C4–C5–C7 118°, O6–C5–C7 121°, C5–C7–C8 118°, C5–C7–C13 122°, C8–C7–C13 119°, C7–C8–C9 121°, C8–C9–C10 118°, C9–C10–F11 119°, C9–C10–C12 123°, F11–C10–C12 119°, C10–C12–C13 118°, C7–C13–C12 121°

atom  x (Å)   y (Å)   z (Å)
C1    0.275   -3.996  2.415
O2    0.748   -2.840  1.761
C3    -0.314  -2.085  1.222
C4    0.290   -0.877  0.547
C5    -0.761  0.013   -0.074
O6    -1.941  -0.270  -0.002
C7    -0.318  1.252   -0.779
C8    -1.294  2.073   -1.350
C9    -0.939  3.236   -2.013
C10   0.404   3.562   -2.095
F11   0.755   4.687   -2.735
C12   1.398   2.775   -1.544
C13   1.025   1.611   -0.882
H14   -0.268  -4.646  1.722
H15   -0.391  -3.735  3.243
H16   1.139   -4.528  2.803
H17   -0.885  -2.682  0.504
H18   -1.007  -1.778  2.012
H19   0.869   -0.300  1.271
H20   0.993   -1.198  -0.224
H21   -2.329  1.778   -1.261
H22   -1.676  3.885   -2.461
H23   2.431   3.073   -1.635
H24   1.794   0.990   -0.446

CC(=O)O[C@@H](CCN)c1ccccc1:

Angles: C1–C2–O3 125°, C1–C2–O4 111°, O3–C2–O4 124°, C2–O4–C5 115°, O4–C5–C6 106°, O4–C5–C9 110°, C6–C5–C9 113°, C5–C6–C7 113°, C6–C7–N8 110°, C5–C9–C10 120°, C5–C9–C14 121°, C10–C9–C14 119°, C9–C10–C11 121°, C10–C11–C12 120°, C11–C12–C13 120°, C12–C13–C14 120°, C9–C14–C13 120°

atom  x (Å)   y (Å)   z (Å)
C1    3.399   -0.631  -0.902
C2    2.272   -0.020  -0.123
O3    2.352   0.410   0.998
O4    1.134   -0.023  -0.846
C5    -0.035  0.497   -0.168
C6    -1.021  0.862   -1.261
C7    -0.532  1.995   -2.150
N8    -0.369  3.219   -1.366
C9    -0.584  -0.530  0.787
C10   -0.824  -0.190  2.114
C11   -1.371  -1.118  2.993
C12   -1.672  -2.401  2.551
C13   -1.422  -2.752  1.227
C14   -0.883  -1.819  0.349
H15   4.322   -0.518  -0.346
H16   3.480   -0.157  -1.878
H17   3.190   -1.687  -1.062
H18   0.262   1.389   0.379
H19   -1.231  -0.020  -1.867
H20   -1.960  1.149   -0.780
H21   0.439   1.730   -2.565
H22   -1.225  2.107   -2.992
H23   0.092   3.934   -1.911
H24   -1.273  3.590   -1.103
H25   -0.566  0.802   2.461
H26   -1.552  -0.845  4.023
H27   -2.092  -3.126  3.233
H28   -1.647  -3.751  0.880
H29   -0.683  -2.098  -0.677